Geometry and vibrations, computed (gas phase, Å, at the energy minimum)

CN(C)[C@@H]1CN[C@H](Cl)O[C@H]1C(C)(C)CS(C)(=O)=O, C11H23ClN2O3S:

Vibrational wavenumbers, cm⁻¹: 8, 21, 58, 69, 90, 105, 129, 164, 188, 204, 214, 236, 243, 247, 257, 262, 281, 287, 293, 305, 317, 336, 376, 390, 403, 424, 428, 474, 476, 499, 505, 523, 552, 590, 605, 726, 751, 764, 810, 815, 866, 885, 917, 958, 964, 971, 981, 990, 995, 1021, 1041, 1068, 1074, 1089, 1107, 1122, 1135, 1159, 1177, 1185, 1192, 1202, 1225, 1235, 1259, 1300, 1311, 1318, 1322, 1343, 1350, 1361, 1363, 1380, 1397, 1401, 1411, 1423, 1426, 1449, 1450, 1463, 1465, 1475, 1488, 1490, 1491, 1498, 1503, 1505, 1512, 1516, 1529, 1535, 2954, 2970, 3030, 3036, 3045, 3057, 3063, 3068, 3072, 3076, 3086, 3111, 3114, 3117, 3119, 3120, 3132, 3140, 3149, 3158, 3166, 3170, 3524
Zero-point energy: 922.3 kJ/mol
Entropy at 298.15 K (vibrations below 60 cm^-1 counted as 60): 599.4 J/(mol K)
Rotational constants (GHz): 0.465, 0.292, 0.224

41
C11H23ClN2O3S
C 0.13 -0.62 3.65
N 0.33 -0.00 2.35
C 1.49 0.87 2.37
C 0.31 -0.97 1.27
C 1.56 -1.87 1.19
N 1.46 -2.87 0.14
C 1.08 -2.31 -1.11
Cl 2.51 -1.47 -1.84
O 0.00 -1.43 -1.06
C 0.11 -0.34 -0.12
C -1.15 0.52 -0.34
C -1.08 1.86 0.40
C -2.40 -0.23 0.12
C -1.32 0.79 -1.85
S -0.19 1.97 -2.58
C -0.03 1.37 -4.24
O -0.84 3.25 -2.63
O 1.11 1.86 -1.97
H 0.96 -1.25 3.97
H 0.00 0.16 4.40
H -0.78 -1.22 3.63
H 1.31 1.69 3.06
H 2.41 0.36 2.69
H 1.67 1.30 1.39
H -0.55 -1.63 1.44
H 2.44 -1.26 0.99
H 1.72 -2.38 2.14
H 0.78 -3.58 0.38
H 0.81 -3.09 -1.81
H 0.99 0.25 -0.39
H -1.91 2.49 0.09
H -0.16 2.40 0.18
H -1.14 1.70 1.48
H -2.48 -1.20 -0.37
H -3.29 0.35 -0.11
H -2.37 -0.38 1.20
H -2.30 1.22 -2.03
H -1.22 -0.14 -2.41
H 0.58 2.10 -4.76
H 0.45 0.40 -4.22
H -1.02 1.32 -4.69

CO[P@@](C)(=O)OCB(O)O, C3H10BO5P:

Vibrational wavenumbers, cm⁻¹: 31, 67, 84, 107, 134, 172, 180, 204, 221, 283, 305, 325, 420, 444, 477, 506, 586, 636, 728, 781, 822, 842, 876, 901, 919, 941, 1035, 1080, 1104, 1180, 1190, 1216, 1257, 1282, 1315, 1348, 1428, 1463, 1467, 1474, 1484, 1486, 1510, 1518, 3024, 3059, 3061, 3125, 3144, 3152, 3165, 3174, 3494, 3850
Zero-point energy: 407.2 kJ/mol
Entropy at 298.15 K (vibrations below 60 cm^-1 counted as 60): 456.5 J/(mol K)
Rotational constants (GHz): 1.960, 0.723, 0.654

20
C3H10BO5P
C -1.37 2.17 1.11
O -0.71 1.09 1.79
P -0.34 -0.20 0.97
C 0.26 -1.30 2.24
O -1.43 -0.77 0.15
O 0.90 0.28 0.13
C 1.42 -0.51 -0.97
B 0.59 -0.37 -2.33
O 1.35 -0.34 -3.47
O -0.75 -0.29 -2.40
H -1.67 2.87 1.87
H -2.23 1.80 0.57
H -0.67 2.64 0.42
H -0.57 -1.63 2.86
H 0.71 -2.16 1.77
H 1.00 -0.79 2.86
H 1.47 -1.57 -0.67
H 2.44 -0.17 -1.10
H 0.80 -0.32 -4.25
H -1.18 -0.43 -1.54

C=C[C@@H]1CC[C@H](C(F)(F)F)C1, C8H11F3:

Vibrational wavenumbers, cm⁻¹: 35, 72, 81, 133, 207, 250, 277, 318, 340, 408, 466, 518, 550, 585, 650, 659, 684, 784, 842, 896, 936, 945, 953, 982, 992, 1020, 1048, 1078, 1092, 1135, 1165, 1206, 1208, 1234, 1249, 1289, 1300, 1307, 1318, 1326, 1346, 1352, 1377, 1426, 1468, 1493, 1500, 1514, 1695, 3024, 3044, 3056, 3068, 3091, 3110, 3122, 3126, 3131, 3146, 3237
Zero-point energy: 471.7 kJ/mol
Entropy at 298.15 K (vibrations below 60 cm^-1 counted as 60): 422.8 J/(mol K)
Rotational constants (GHz): 2.445, 0.598, 0.551

22
C8H11F3
C -2.28 0.57 2.52
C -1.33 -0.08 1.84
C -0.82 0.31 0.49
C -0.98 -0.77 -0.58
C -0.08 -0.28 -1.71
C 1.10 0.43 -1.01
C 2.38 -0.34 -1.16
F 2.77 -0.41 -2.44
F 3.39 0.22 -0.48
F 2.27 -1.60 -0.72
C 0.69 0.56 0.47
H -2.74 1.46 2.11
H -2.61 0.24 3.49
H -0.89 -0.97 2.27
H -1.34 1.21 0.16
H -0.60 -1.72 -0.19
H -2.01 -0.92 -0.89
H 0.25 -1.07 -2.38
H -0.62 0.45 -2.32
H 1.29 1.40 -1.45
H 1.18 -0.21 1.07
H 0.96 1.53 0.90

CC(=O)N[C@@H]1C[C@@H](C(C)(C)C)C(=O)O1, C10H17NO3:

Vibrational wavenumbers, cm⁻¹: 29, 36, 63, 75, 95, 131, 176, 189, 229, 244, 263, 271, 300, 324, 366, 379, 406, 421, 473, 478, 501, 557, 591, 631, 684, 708, 759, 780, 838, 885, 940, 952, 953, 962, 971, 1004, 1029, 1047, 1060, 1067, 1072, 1108, 1145, 1174, 1221, 1241, 1265, 1281, 1286, 1318, 1328, 1347, 1375, 1403, 1405, 1406, 1425, 1432, 1480, 1483, 1492, 1495, 1497, 1499, 1513, 1517, 1529, 1560, 1766, 1842, 3027, 3028, 3032, 3059, 3077, 3084, 3097, 3100, 3104, 3105, 3109, 3114, 3140, 3144, 3150, 3158, 3646
Zero-point energy: 699.5 kJ/mol
Entropy at 298.15 K (vibrations below 60 cm^-1 counted as 60): 510.1 J/(mol K)
Rotational constants (GHz): 1.302, 0.430, 0.408

31
C10H17NO3
C 4.08 -1.81 -1.14
C 2.76 -1.19 -0.76
O 1.77 -1.85 -0.51
N 2.75 0.18 -0.71
C 1.55 0.96 -0.56
C 0.65 0.58 0.62
C -0.57 -0.09 -0.00
C -1.93 0.28 0.63
C -2.30 1.73 0.36
C -3.02 -0.64 0.07
C -1.84 0.04 2.14
C -0.46 0.27 -1.47
O -1.25 0.10 -2.35
O 0.74 0.87 -1.73
H 4.91 -1.11 -1.11
H 4.27 -2.64 -0.47
H 3.99 -2.21 -2.15
H 3.55 0.65 -1.10
H 1.88 1.99 -0.49
H 1.17 -0.08 1.31
H 0.38 1.49 1.15
H -0.45 -1.17 0.04
H -2.42 1.92 -0.71
H -1.55 2.43 0.75
H -3.25 1.97 0.85
H -3.12 -0.52 -1.01
H -3.98 -0.40 0.54
H -2.79 -1.68 0.28
H -1.13 0.72 2.62
H -1.54 -0.98 2.35
H -2.82 0.21 2.60

CC(=O)N[C@@H]1C[C@H](C(C)(C)C)C(=O)O1, C10H17NO3:

Vibrational wavenumbers, cm⁻¹: 36, 48, 56, 62, 92, 116, 177, 196, 228, 256, 266, 269, 291, 320, 354, 372, 386, 410, 475, 494, 509, 539, 589, 605, 628, 693, 719, 788, 837, 927, 951, 953, 954, 965, 984, 1000, 1018, 1044, 1060, 1062, 1076, 1130, 1172, 1195, 1214, 1224, 1266, 1272, 1289, 1310, 1322, 1369, 1380, 1394, 1403, 1405, 1417, 1432, 1478, 1486, 1492, 1496, 1499, 1500, 1514, 1517, 1530, 1548, 1780, 1840, 3010, 3025, 3029, 3033, 3052, 3054, 3097, 3101, 3102, 3109, 3114, 3125, 3127, 3137, 3142, 3174, 3628
Zero-point energy: 698.2 kJ/mol
Entropy at 298.15 K (vibrations below 60 cm^-1 counted as 60): 515.7 J/(mol K)
Rotational constants (GHz): 1.537, 0.337, 0.313

31
C10H17NO3
C -4.25 -1.58 2.23
C -3.68 -0.71 1.14
O -4.36 0.04 0.47
N -2.32 -0.82 0.97
C -1.60 0.09 0.16
C -0.37 -0.50 -0.51
C 0.54 0.72 -0.68
C 2.04 0.46 -0.84
C 2.23 -0.56 -1.97
C 2.66 -0.08 0.44
C 2.74 1.76 -1.24
C 0.15 1.56 0.53
O 0.75 2.44 1.06
O -1.07 1.17 0.98
H -3.75 -2.56 2.26
H -4.10 -1.09 3.19
H -5.31 -1.71 2.06
H -1.80 -1.36 1.64
H -2.30 0.53 -0.54
H -0.63 -0.99 -1.44
H 0.09 -1.23 0.15
H 0.20 1.29 -1.55
H 3.29 -0.70 -2.17
H 1.81 -1.53 -1.71
H 1.76 -0.22 -2.89
H 2.58 0.64 1.25
H 3.72 -0.29 0.28
H 2.20 -1.02 0.76
H 2.62 2.52 -0.47
H 3.81 1.58 -1.39
H 2.34 2.15 -2.17

CSC(=O)C(=O)[N+](=O)[O-], C3H3NO4S:

Vibrational wavenumbers, cm⁻¹: 19, 66, 109, 122, 130, 224, 225, 252, 361, 448, 457, 607, 658, 738, 777, 823, 916, 984, 1000, 1182, 1361, 1402, 1469, 1477, 1624, 1726, 1850, 3068, 3171, 3174
Zero-point energy: 181.9 kJ/mol
Entropy at 298.15 K (vibrations below 60 cm^-1 counted as 60): 412.6 J/(mol K)
Rotational constants (GHz): 3.086, 0.861, 0.753

12
C3H3NO4S
C 2.28 -0.22 1.06
S 1.24 -1.08 -0.13
C -0.12 0.01 -0.06
O -0.22 1.01 0.61
C -1.26 -0.42 -0.98
O -1.30 -1.37 -1.69
N -2.42 0.54 -0.90
O -2.40 1.47 -1.69
O -3.27 0.27 -0.07
H 1.82 -0.25 2.04
H 3.22 -0.76 1.07
H 2.43 0.80 0.74